**Computed conformers (gas phase, atoms numbered as in the SMILES, hydrogens last, machine-learned potential, ±0.1 kcal/mol)**

N#COc1sc(O[C@H](N)[C@H]2CCCS2)cc1OC(F)(F)F

conformer,shape,relative energy (kcal/mol)
1,C2-O3-C4-S5 -92°; S5-C6-O7-C8 169°; C6-O7-C8-N9 -73°; O7-C8-N9-H23 64°; O7-C8-C10-C11 -177°,0.00
2,C2-O3-C4-S5 -1°; S5-C6-O7-C8 -81°; C6-O7-C8-N9 -65°; O7-C8-N9-H23 -60°; O7-C8-C10-C11 -55°,0.04
3,C2-O3-C4-S5 -103°; S5-C6-O7-C8 -79°; C6-O7-C8-N9 -63°; O7-C8-N9-H23 64°; O7-C8-C10-C11 -47°,0.16
4,C2-O3-C4-S5 123°; S5-C6-O7-C8 99°; C6-O7-C8-N9 -89°; O7-C8-N9-H23 66°; O7-C8-C10-C11 -176°,0.55
5,C2-O3-C4-S5 6°; S5-C6-O7-C8 53°; C6-O7-C8-N9 -151°; O7-C8-N9-H23 60°; O7-C8-C10-C11 179°,1.58

N#COc1sc(O[C@H](N)[C@@H]2CCCS2)cc1OC(F)(F)F

conformer,shape,relative energy (kcal/mol)
1,C2-O3-C4-S5 22°; S5-C6-O7-C8 170°; C6-O7-C8-N9 -69°; O7-C8-N9-H23 61°; O7-C8-C10-C11 -172°,0.00
2,C2-O3-C4-S5 68°; S5-C6-O7-C8 -116°; C6-O7-C8-N9 -171°; O7-C8-N9-H23 58°; O7-C8-C10-C11 -176°,0.17
3,C2-O3-C4-S5 -87°; S5-C6-O7-C8 168°; C6-O7-C8-N9 -71°; O7-C8-N9-H23 -59°; O7-C8-C10-C11 -55°,1.13
4,C2-O3-C4-S5 26°; S5-C6-O7-C8 174°; C6-O7-C8-N9 -73°; O7-C8-N9-H23 -60°; O7-C8-C10-C11 -55°,1.21
5,C2-O3-C4-S5 68°; S5-C6-O7-C8 -158°; C6-O7-C8-N9 -75°; O7-C8-N9-H23 -69°; O7-C8-C10-C11 -66°,1.42

N#COc1scc(C=O)c1C(F)(F)F

conformer,shape,relative energy (kcal/mol)
1,C2-O3-C4-S5 0°; C6-C7-C8-O9 0°; C7-C10-C11-F12 59°,0.00
2,C2-O3-C4-S5 -1°; C6-C7-C8-O9 -180°; C7-C10-C11-F12 180°,1.30